# Enthalpies of isomers (calculated, isolated molecules, 298.15 K)

## C10H16O2 (±0.9 kJ/mol)

isomer,ΔH relative to the lowest isomer listed (kJ/mol)
O=C(O)C[C@@H]1CC[C@@H]1C1CCC1,2
O=C(O)C[C@@H]1CC[C@H]1C1CCC1,0

## C3H6BrN (±0.6 kJ/mol)

isomer,ΔH relative to the lowest isomer listed (kJ/mol)
NC/C=C/Br,1
NC/C=C\Br,0

## C4H6BFO4 (±1.9 kJ/mol)

isomer,ΔH relative to the lowest isomer listed (kJ/mol)
O=C(/C=C/[C@@H](O)F)B(O)O,117
O=C(CF)CC(=O)B(O)O,101
O=C(/C=C/F)OCB(O)O,88
O=C(CF)C(=O)CB(O)O,83
O=C(F)CCC(=O)B(O)O,29
O=C1OC[C@@H](F)[C@H]1B(O)O,0